Computed conformers of C=CC[C@@H](COC)[C@@H](n1cnnn1)S(=O)(=O)CO (gas phase, atoms numbered as in the SMILES, hydrogens last, from a machine-learned potential, ±0.1 kcal/mol)

conformer	shape	energy above the lowest (kcal/mol)
1	C1-C2-C3-C4 8°; C2-C3-C4-C5 77°; C3-C4-C5-O6 68°; C4-C5-O6-C7 168°; C3-C4-C8-N9 58°; hydrogen bond O18-H···N13 2.10 Å	0.00
2	C1-C2-C3-C4 117°; C2-C3-C4-C5 174°; C3-C4-C5-O6 -171°; C4-C5-O6-C7 -169°; C3-C4-C8-N9 147°	1.09
3	C1-C2-C3-C4 105°; C2-C3-C4-C5 59°; C3-C4-C5-O6 176°; C4-C5-O6-C7 -179°; C3-C4-C8-N9 -74°	1.89
4	C1-C2-C3-C4 -115°; C2-C3-C4-C5 70°; C3-C4-C5-O6 71°; C4-C5-O6-C7 171°; C3-C4-C8-N9 57°	2.32
5	C1-C2-C3-C4 101°; C2-C3-C4-C5 -66°; C3-C4-C5-O6 -54°; C4-C5-O6-C7 -177°; C3-C4-C8-N9 55°	3.42